Computed conformers (isolated molecules, atoms numbered as in the SMILES, hydrogens last, ±0.1 kcal/mol)

**CC(C)(C)[C@@H]1C[C@@H](C(F)(F)F)CNC[C@@H]2SC[C@@H](O)[C@H]21**

conformer,shape,relative energy (kcal/mol)
1,C1-C2-C5-C6 -152°; C6-C7-C8-F9 174°; C17-C18-O19-H43 41°,0.00
2,C1-C2-C5-C6 71°; C6-C7-C8-F9 -170°; C17-C18-O19-H43 39°,1.00
3,C1-C2-C5-C6 70°; C6-C7-C8-F9 -171°; C17-C18-O19-H43 -49°,1.83
4,C1-C2-C5-C6 87°; C6-C7-C8-F9 54°; C17-C18-O19-H43 -170°,2.62
5,C1-C2-C5-C6 -53°; C6-C7-C8-F9 65°; C17-C18-O19-H43 39°,3.05

**CC(C)(C)[C@@H]1C[C@@H](C(F)(F)F)CNC[C@H]2SC[C@H](O)[C@@H]12**

conformer,shape,relative energy (kcal/mol)
1,C1-C2-C5-C6 -63°; C6-C7-C8-F9 71°; C17-C18-O19-H43 -62°,0.00
2,C1-C2-C5-C6 77°; C6-C7-C8-F9 177°; C17-C18-O19-H43 -66°,2.35
3,C1-C2-C5-C6 81°; C6-C7-C8-F9 55°; C17-C18-O19-H43 68°,2.43
4,C1-C2-C5-C6 -166°; C6-C7-C8-F9 -177°; C17-C18-O19-H43 -60°,3.14
5,C1-C2-C5-C6 -160°; C6-C7-C8-F9 -63°; C17-C18-O19-H43 56°,3.84